**Computed isomers of C18H33N3O3 (gas phase, 298.15 K, ±0.015 eV)**

isomer: relative enthalpy (eV)
CO[C@H]1CNCC[C@H]2CN(C(=O)CC3CCCCC3)C[C@H](NO)[C@H]21: 0.000
CO[C@H]1CNCC[C@H]2CN(C(=O)CC3CCCCC3)C[C@@H](NO)[C@@H]21: 0.116
CO[C@H]1CNCC[C@@H]2CN(C(=O)CC3CCCCC3)C[C@H](NO)[C@@H]21: 0.158
CO[C@H]1CNCC[C@@H]2CN(C(=O)CC3CCCCC3)C[C@H](NO)[C@H]21: 0.181